## Calculated geometry (gas phase, Å, at the energy minimum)

9
C2H5ClO
H 0.4093 -1.2288 0.9564
C 0.6120 -0.6537 0.0584
C -0.6091 0.1184 -0.3819
Cl 1.9375 0.4793 0.4627
O -1.1280 0.9338 0.6431
H 0.9780 -1.3029 -0.7318
H -0.3714 0.7022 -1.2750
H -1.3941 -0.5933 -0.6362
H -0.4340 1.5450 0.9043
SMILES: OCCCl

19
C8H10O
H 2.5353 0.3049 -0.5209
H 0.9600 -0.5661 -2.2064
C -1.9750 0.1684 1.1513
H -2.7996 0.7727 1.5022
H 0.0889 0.9684 -2.2121
H 0.9642 -1.9814 -0.1224
H 1.0766 1.8954 0.3889
H -1.4983 1.4962 -0.4690
H -0.3353 -2.7112 1.8406
C 0.6631 0.2832 -1.5881
C 0.1411 -1.3748 0.2341
C -0.1746 -0.1886 -0.4320
O 1.6260 2.1604 -0.3536
H -2.2219 -1.3357 2.6636
C -0.5904 -1.7873 1.3407
H 2.5102 1.3352 -1.9562
C -1.2403 0.5770 0.0411
C 1.9218 0.9980 -1.1054
C -1.6516 -1.0148 1.8037
SMILES: OCCc1ccccc1

9
C2H5BrS
H -1.1705 -0.0691 1.0938
Br 1.1331 -2.0330 1.0397
C -0.6780 -0.0374 0.1240
H 1.2586 0.4487 0.9515
H -0.5223 1.3929 -1.7618
H -1.1334 -0.7944 -0.5090
H 1.3212 -0.2559 -0.6772
C 0.8055 -0.2693 0.2774
S -1.0143 1.6175 -0.5383
SMILES: SCCBr

12
C3H7ClS
C 0.1704 0.1083 1.3220
C -0.3182 -0.0912 -1.1731
H 1.6112 1.2885 -1.0144
H -0.0250 -0.3320 2.2946
C -0.4708 -0.6971 0.2142
Cl -0.4760 1.7783 1.3835
H -0.7459 -0.7610 -1.9166
H -0.8431 0.8577 -1.2436
H -1.5347 -0.8211 0.4264
H -0.0114 -1.6881 0.2300
H 1.2425 0.1989 1.1760
S 1.4011 0.1588 -1.6990
SMILES: SCCCCl